# Effects of one substituent (computed, gas phase, 298.15 K, from a machine-learned potential, ±0.5 kcal/mol)

## Bond dissociation enthalpy

substituent,molecule,product,bond dissociation enthalpy (kcal/mol)
amino,CC(=O)OOC(=O)CN,CC(=O)OOC(=O)[CH]N + [H],81.2
vinyl,C=CCC(=O)OOC(C)=O,C=C[CH]C(=O)OOC(C)=O + [H],82.1
acetamido,CC(=O)NCC(=O)OOC(C)=O,CC(=O)N[CH]C(=O)OOC(C)=O + [H],84.0
4-aminophenyl,CC(=O)OOC(=O)Cc1ccc(N)cc1,CC(=O)OOC(=O)[CH]c1ccc(N)cc1 + [H],84.2
4-chlorophenyl,CC(=O)OOC(=O)Cc1ccc(Cl)cc1,CC(=O)OOC(=O)[CH]c1ccc(Cl)cc1 + [H],84.4
phenyl,CC(=O)OOC(=O)Cc1ccccc1,CC(=O)OOC(=O)[CH]c1ccccc1 + [H],84.6
propynyl,CC#CCC(=O)OOC(C)=O,CC#C[CH]C(=O)OOC(C)=O + [H],84.7
mercapto,CC(=O)OOC(=O)CS,CC(=O)OOC(=O)[CH]S + [H],84.7
hydroxy,CC(=O)OOC(=O)CO,CC(=O)OOC(=O)[CH]O + [H],85.1
methylthio,CSCC(=O)OOC(C)=O,CS[CH]C(=O)OOC(C)=O + [H],86.0
4-pyridyl,CC(=O)OOC(=O)Cc1ccncc1,CC(=O)OOC(=O)[CH]c1ccncc1 + [H],86.6
4-fluorophenyl,CC(=O)OOC(=O)Cc1ccc(F)cc1,CC(=O)OOC(=O)[CH]c1ccc(F)cc1 + [H],86.9
phenoxy,CC(=O)OOC(=O)COc1ccccc1,CC(=O)OOC(=O)[CH]Oc1ccccc1 + [H],89.3
cyano,CC(=O)OOC(=O)CC#N,CC(=O)OOC(=O)[CH]C#N + [H],91.8
formyl,CC(=O)OOC(=O)CC=O,CC(=O)OOC(=O)[CH]C=O + [H],91.9
chloro,CC(=O)OOC(=O)CCl,CC(=O)OOC(=O)[CH]Cl + [H],92.0
dimethylphosphino,CC(=O)OOC(=O)CP(C)C,CC(=O)OOC(=O)[CH]P(C)C + [H],92.1
bromo,CC(=O)OOC(=O)CBr,CC(=O)OOC(=O)[CH]Br + [H],93.2
trifluoromethoxy,CC(=O)OOC(=O)COC(F)(F)F,CC(=O)OOC(=O)[CH]OC(F)(F)F + [H],93.3
cyclobutyl,CC(=O)OOC(=O)CC1CCC1,CC(=O)OOC(=O)[CH]C1CCC1 + [H],93.9
carboxy,CC(=O)OOC(=O)CC(=O)O,CC(=O)OOC(=O)[CH]C(=O)O + [H],94.0
benzyl,CC(=O)OOC(=O)CCc1ccccc1,CC(=O)OOC(=O)[CH]Cc1ccccc1 + [H],94.7
ethyl,CCCC(=O)OOC(C)=O,CC[CH]C(=O)OOC(C)=O + [H],95.0
allyl,C=CCCC(=O)OOC(C)=O,C=CC[CH]C(=O)OOC(C)=O + [H],95.2
isopropyl,CC(=O)OOC(=O)CC(C)C,CC(=O)OOC(=O)[CH]C(C)C + [H],95.5
2-hydroxyethyl,CC(=O)OOC(=O)CCCO,CC(=O)OOC(=O)[CH]CCO + [H],95.8
propargyl,C#CCCC(=O)OOC(C)=O,C#CC[CH]C(=O)OOC(C)=O + [H],95.9
methylsulfinyl,CC(=O)OOC(=O)CS(C)=O,CC(=O)OOC(=O)[CH]S(C)=O + [H],96.0
tert-butyl,CC(=O)OOC(=O)CC(C)(C)C,CC(=O)OOC(=O)[CH]C(C)(C)C + [H],96.0
2-oxopropyl,CC(=O)CCC(=O)OOC(C)=O,CC(=O)C[CH]C(=O)OOC(C)=O + [H],96.2
carboxymethyl,CC(=O)OOC(=O)CCC(=O)O,CC(=O)OOC(=O)[CH]CC(=O)O + [H],96.2
cyanomethyl,CC(=O)OOC(=O)CCC#N,CC(=O)OOC(=O)[CH]CC#N + [H],96.7
fluoromethyl,CC(=O)OOC(=O)CCF,CC(=O)OOC(=O)[CH]CF + [H],96.7
methoxycarbonyl,COC(=O)CC(=O)OOC(C)=O,COC(=O)[CH]C(=O)OOC(C)=O + [H],96.9
acetoxy,CC(=O)OCC(=O)OOC(C)=O,CC(=O)O[CH]C(=O)OOC(C)=O + [H],97.2
hydroxymethyl,CC(=O)OOC(=O)CCO,CC(=O)OOC(=O)[CH]CO + [H],98.2
trimethylsilyl,CC(=O)OOC(=O)C[Si](C)(C)C,CC(=O)OOC(=O)[CH][Si](C)(C)C + [H],98.4
H,CC(=O)OOC(C)=O,[CH2]C(=O)OOC(C)=O + [H],99.3
difluoromethyl,CC(=O)OOC(=O)CC(F)F,CC(=O)OOC(=O)[CH]C(F)F + [H],99.3
nitro,CC(=O)OOC(=O)C[N+](=O)[O-],CC(=O)OOC(=O)[CH][N+](=O)[O-] + [H],99.9

substituent,molecule,product,bond dissociation enthalpy (kcal/mol)
H,C=Cc1ccncc1,C=Cc1[c]cncc1 + [H],112.7
isopropyl,C=Cc1ccnc(C(C)C)c1,C=Cc1[c]cnc(C(C)C)c1 + [H],113.1
benzyl,C=Cc1ccnc(Cc2ccccc2)c1,C=Cc1[c]cnc(Cc2ccccc2)c1 + [H],113.1
ethyl,C=Cc1ccnc(CC)c1,C=Cc1[c]cnc(CC)c1 + [H],113.1
methoxycarbonyl,C=Cc1ccnc(C(=O)OC)c1,C=Cc1[c]cnc(C(=O)OC)c1 + [H],113.1
tert-butyl,C=Cc1ccnc(C(C)(C)C)c1,C=Cc1[c]cnc(C(C)(C)C)c1 + [H],113.1
acetyl,C=Cc1ccnc(C(C)=O)c1,C=Cc1[c]cnc(C(C)=O)c1 + [H],113.1
aminomethyl,C=Cc1ccnc(CN)c1,C=Cc1[c]cnc(CN)c1 + [H],113.2
ethynyl,C#Cc1cc(C=C)ccn1,C#Cc1cc(C=C)[c]cn1 + [H],113.2
formyl,C=Cc1ccnc(C=O)c1,C=Cc1[c]cnc(C=O)c1 + [H],113.2
vinyl,C=Cc1ccnc(C=C)c1,C=Cc1[c]cnc(C=C)c1 + [H],113.2
cyclopropyl,C=Cc1ccnc(C2CC2)c1,C=Cc1[c]cnc(C2CC2)c1 + [H],113.3
cyano,C=Cc1ccnc(C#N)c1,C=Cc1[c]cnc(C#N)c1 + [H],113.4
carbamoyl,C=Cc1ccnc(C(N)=O)c1,C=Cc1[c]cnc(C(N)=O)c1 + [H],113.5
trifluoromethyl,C=Cc1ccnc(C(F)(F)F)c1,C=Cc1[c]cnc(C(F)(F)F)c1 + [H],113.5
phenyl,C=Cc1ccnc(-c2ccccc2)c1,C=Cc1[c]cnc(-c2ccccc2)c1 + [H],113.6
hydroxymethyl,C=Cc1ccnc(CO)c1,C=Cc1[c]cnc(CO)c1 + [H],113.6
methylsulfonyl,C=Cc1ccnc(S(C)(=O)=O)c1,C=Cc1[c]cnc(S(C)(=O)=O)c1 + [H],113.6
methylthio,C=Cc1ccnc(SC)c1,C=Cc1[c]cnc(SC)c1 + [H],113.6
bromo,C=Cc1ccnc(Br)c1,C=Cc1[c]cnc(Br)c1 + [H],113.6
mercapto,C=Cc1ccnc(S)c1,C=Cc1[c]cnc(S)c1 + [H],113.7
chloro,C=Cc1ccnc(Cl)c1,C=Cc1[c]cnc(Cl)c1 + [H],113.8
carboxy,C=Cc1ccnc(C(=O)O)c1,C=Cc1[c]cnc(C(=O)O)c1 + [H],113.8
acetoxy,C=Cc1ccnc(OC(C)=O)c1,C=Cc1[c]cnc(OC(C)=O)c1 + [H],113.8
nitro,C=Cc1ccnc([N+](=O)[O-])c1,C=Cc1[c]cnc([N+](=O)[O-])c1 + [H],113.9
acetamido,C=Cc1ccnc(NC(C)=O)c1,C=Cc1[c]cnc(NC(C)=O)c1 + [H],113.9
amino,C=Cc1ccnc(N)c1,C=Cc1[c]cnc(N)c1 + [H],114.1
dimethylamino,C=Cc1ccnc(N(C)C)c1,C=Cc1[c]cnc(N(C)C)c1 + [H],114.1
methoxy,C=Cc1ccnc(OC)c1,C=Cc1[c]cnc(OC)c1 + [H],114.1
hydroxy,C=Cc1ccnc(O)c1,C=Cc1[c]cnc(O)c1 + [H],114.3
fluoro,C=Cc1ccnc(F)c1,C=Cc1[c]cnc(F)c1 + [H],115.0

## Deprotonation enthalpy

substituent,molecule,product,deprotonation enthalpy (kcal/mol)
methylsulfonyl,CS(=O)(=O)COC(=S)CC=O,CS(=O)(=O)COC(=S)[CH-]C=O,320.5
acetamido,CC(=O)NCOC(=S)CC=O,CC(=O)NCOC(=S)[CH-]C=O,322.3
methoxycarbonyl,COC(=O)COC(=S)CC=O,COC(=O)COC(=S)[CH-]C=O,326.4
H,COC(=S)CC=O,COC(=S)[CH-]C=O,330.0
methyl,CCOC(=S)CC=O,CCOC(=S)[CH-]C=O,330.8
cyclopropyl,O=CCC(=S)OCC1CC1,O=C[CH-]C(=S)OCC1CC1,333.6